Bonds broken and formed (calculated, gas phase, 298.15 K, bond dissociation enthalpies in kcal/mol, ±0.6 kcal/mol):

[N-]=[N+]=CC(=O)Cc1ccccc1 + Cl -> [N-]=[N+]=CC(=O)Cc1ccc(Cl)cc1 + [H][H]; broken C-H in [N-]=[N+]=CC(=O)Cc1ccccc1 113.1, Cl-H in Cl 103.0; formed C-Cl in [N-]=[N+]=CC(=O)Cc1ccc(Cl)cc1 96.0, H-H in [H][H] 104.1; ΔH 216.1 - 200.1 = 16.0 kcal/mol